Calculated isomers (gas phase, 298.15 K)

C4H8FNO (±0.17 kcal/mol)

isomer: enthalpy above the lowest of these (kcal/mol)
N/C=C\OCCF: 0.0
N/C=C/OCCF: 3.4

C11H12OS (±0.6 kcal/mol)

O=C(/C=C/CS)Cc1ccccc1: 0.0
C=C(S)CO/C=C\c1ccccc1: 20.0

C5H7NO2S (±0.19 kcal/mol)

C[C@@H]1C(=O)NC(=O)[C@H]1S: 0.0
C[C@@H]1C(=O)NC(=O)[C@@H]1S: 0.9

C9H14 (±0.19 kcal/mol)

C=CCC/C=C/C(=C)C: 0.0
C=CCC/C=C\C(=C)C: 4.1

C8H7N5S (±0.6 kcal/mol)

N/C(=C\c1cnccn1)c1nncs1: 0.0
Sc1cccc(/N=N/c2c[nH]nn2)c1: 31.9
c1cc(CSc2cnncn2)cnn1: 35.3
c1cnc(CSc2cnnnc2)cn1: 35.5

C6H9N3O (±0.5 kcal/mol)

CC(=O)NC(=N)CCC#N: 0.0
N#CCC[C@@](N)(C#N)CO: 19.5
COC[C@@](N)(C#N)CC#N: 32.2
[N-]=[N+]=NC(=O)C1CCCC1: 36.3
COCCC(N)(C#N)C#N: 38.2
CC(=O)NN1C=CNC=C1: 46.9
CC(=O)N[N@@]1C[C@@H]1CC#N: 48.9
C=CC[C@@H](C)C(=O)N=[N+]=[N-]: 50.1

C13H11NO2S (±0.3 kcal/mol)

O=C(/C=C/c1ccncc1)OCc1cccs1: 0.0
O=C(/C=C\c1ccncc1)OCc1cccs1: 3.1

C11H15NO (±0.6 kcal/mol)

CC[C@@H](O)/C=C/c1ccc(N)cc1: 0.0
Nc1ccc(C/C=C/CCO)cc1: 5.2
CC(C)[C@@H](O)/C=C/c1ccncc1: 6.1
COCC/C=C/c1ccc(N)cc1: 13.4
CN(C)[C@@H](O)/C=C/c1ccccc1: 14.6
COc1ccc(/C=C/CCN)cc1: 15.4
COc1ccc(C/C=C/CN)cc1: 18.7
CC(C)(C)/N=C/C=C/c1ccco1: 22.7
C=CC/C=C/C=C/C=C/NC(C)=O: 25.4
CC(=O)N/C=C/C=C/C=C/C1CC1: 31.8
C=CCCN(C)/C=C/c1ccco1: 40.1
CN(/C=C/C1CC1)Cc1ccco1: 50.7